# Computed reaction enthalpies from bond strengths (isolated molecules, 298.15 K, bond dissociation enthalpies in kJ/mol, from a machine-learned potential, ±2 kJ/mol)

CN(C)CC=CC(=O)C[N+](=O)[O-] + Br -> CN(C)CBr + C=CC(=O)C[N+](=O)[O-]: ΔH 6 kJ/mol
  broken: C-C in CN(C)CC=CC(=O)C[N+](=O)[O-] 393, Br-H in Br 365
  formed: C-Br in CN(C)CBr 290, C-H in C=CC(=O)C[N+](=O)[O-] 462